# Bond dissociation enthalpies (computed, isolated molecules, 298.15 K, ±0.6 kcal/mol)

## O=C(CCl)Nc1cccc(Br)c1

| bond | radicals formed | bond dissociation enthalpy (kcal/mol) |
| --- | --- | --- |
| C-C | O=[C]Nc1cccc(Br)c1 + [CH2]Cl | 85.4 |
| C-Cl | [CH2]C(=O)Nc1cccc(Br)c1 + [Cl] (chlorine atom) | 79.6 |
| C-N | O=[C]CCl + [NH]c1cccc(Br)c1 | 85.8 |
| C-N | [NH]C(=O)CCl + Brc1c[c]ccc1 | 112.9 |
| C-Br | O=C(CCl)Nc1c[c]ccc1 + [Br] (bromine atom) | 81.8 |
| C-H | O=C([CH]Cl)Nc1cccc(Br)c1 + [H] (hydrogen atom) | 92.9 |
| N-H | O=C(CCl)[N]c1cccc(Br)c1 + [H] (hydrogen atom) | 99.3 |
| C-H | O=C(CCl)Nc1[c]ccc(Br)c1 + [H] (hydrogen atom) | 114.0 |
| C-H | O=C(CCl)Nc1c[c]cc(Br)c1 + [H] (hydrogen atom) | 112.8 |
| C-H | O=C(CCl)Nc1cc[c]c(Br)c1 + [H] (hydrogen atom) | 114.8 |
| C-H | O=C(CCl)Nc1[c]c(Br)ccc1 + [H] (hydrogen atom) | 114.6 |

## O=C(CCl)Nc1cccc(CO)c1

| bond | radicals formed | bond dissociation enthalpy (kcal/mol) |
| --- | --- | --- |
| C-C | O=[C]Nc1cccc(CO)c1 + [CH2]Cl | 85.2 |
| C-Cl | [CH2]C(=O)Nc1cccc(CO)c1 + [Cl] (chlorine atom) | 79.7 |
| C-N | O=[C]CCl + [NH]c1cccc(CO)c1 | 85.6 |
| C-N | [NH]C(=O)CCl + OCc1c[c]ccc1 | 113.3 |
| C-C | O=C(CCl)Nc1c[c]ccc1 + [CH2]O | 99.4 |
| C-O | [CH2]c1cccc(NC(=O)CCl)c1 + [OH] (hydroxyl radical) | 81.6 |
| C-H | O=C([CH]Cl)Nc1cccc(CO)c1 + [H] (hydrogen atom) | 93.0 |
| N-H | O=C(CCl)[N]c1cccc(CO)c1 + [H] (hydrogen atom) | 98.4 |
| C-H | O=C(CCl)Nc1[c]ccc(CO)c1 + [H] (hydrogen atom) | 113.7 |
| C-H | O=C(CCl)Nc1c[c]cc(CO)c1 + [H] (hydrogen atom) | 112.7 |
| C-H | O=C(CCl)Nc1cc[c]c(CO)c1 + [H] (hydrogen atom) | 113.4 |
| C-H | O=C(CCl)Nc1cccc([CH]O)c1 + [H] (hydrogen atom) | 83.1 |
| O-H | [O]Cc1cccc(NC(=O)CCl)c1 + [H] (hydrogen atom) | 104.9 |
| C-H | O=C(CCl)Nc1[c]c(CO)ccc1 + [H] (hydrogen atom) | 114.2 |

## O=C(CCl)Nc1cccc(Cc2ccccc2)c1

| bond | radicals formed | bond dissociation enthalpy (kcal/mol) |
| --- | --- | --- |
| C-C | O=[C]Nc1cccc(Cc2ccccc2)c1 + [CH2]Cl | 85.2 |
| C-Cl | [CH2]C(=O)Nc1cccc(Cc2ccccc2)c1 + [Cl] (chlorine atom) | 79.8 |
| C-N | O=[C]CCl + [NH]c1cccc(Cc2ccccc2)c1 | 85.5 |
| C-N | [NH]C(=O)CCl + [c]1cccc(Cc2ccccc2)c1 | 113.4 |
| C-C | O=C(CCl)Nc1c[c]ccc1 + [CH2]c1ccccc1 (benzyl radical) | 91.0 |
| C-C | [CH2]c1cccc(NC(=O)CCl)c1 + [c]1ccccc1 (phenyl radical) | 90.9 |
| C-H | O=C([CH]Cl)Nc1cccc(Cc2ccccc2)c1 + [H] (hydrogen atom) | 92.9 |
| N-H | O=C(CCl)[N]c1cccc(Cc2ccccc2)c1 + [H] (hydrogen atom) | 98.7 |
| C-H | O=C(CCl)Nc1[c]ccc(Cc2ccccc2)c1 + [H] (hydrogen atom) | 113.6 |
| C-H | O=C(CCl)Nc1c[c]cc(Cc2ccccc2)c1 + [H] (hydrogen atom) | 112.6 |
| C-H | O=C(CCl)Nc1cc[c]c(Cc2ccccc2)c1 + [H] (hydrogen atom) | 113.3 |
| C-H | O=C(CCl)Nc1cccc([CH]c2ccccc2)c1 + [H] (hydrogen atom) | 83.3 |
| C-H | O=C(CCl)Nc1cccc(Cc2[c]cccc2)c1 + [H] (hydrogen atom) | 112.7 |
| C-H | O=C(CCl)Nc1cccc(Cc2c[c]ccc2)c1 + [H] (hydrogen atom) | 112.5 |
| C-H | O=C(CCl)Nc1cccc(Cc2cc[c]cc2)c1 + [H] (hydrogen atom) | 112.9 |
| C-H | O=C(CCl)Nc1[c]c(Cc2ccccc2)ccc1 + [H] (hydrogen atom) | 113.5 |